Calculated acidities (isolated molecules, 298.15 K, from a machine-learned potential, ±2 kJ/mol):

CC(Cc1ccncc1)OC(=O)CCl:

ion formed: atom; deprotonation enthalpy (kJ/mol)
CC(Cc1ccncc1)OC(=O)[CH-]Cl: C; 1478.5

CC(N)(O)S(C)(=O)=O:

[CH2-]S(=O)(=O)C(C)(N)O: C; 1509.4

O=C1OC(O)CC1c1ccccc1:

O=C1OC(O)C[C-]1c1ccccc1: C; 1442.8